Enthalpies of homolysis (computed, gas phase, 298.15 K, some bonds left out, from a machine-learned potential, ±2 kJ/mol):

**COc1c[nH]c(C(N)=O)n1**

{"bond": "C-H", "radicals_formed": "COc1[c][nH]c(C(N)=O)n1 + [H]", "enthalpy_of_homolysis_kj_per_mol": 511}
{"bond": "N-H", "radicals_formed": "COc1c[nH]c(C([NH])=O)n1 + [H]", "enthalpy_of_homolysis_kj_per_mol": 484}
{"bond": "C-C", "radicals_formed": "COc1c[nH][c]n1 + N[C]=O", "enthalpy_of_homolysis_kj_per_mol": 470}
{"bond": "C-O", "radicals_formed": "C[O] + NC(=O)c1n[c]c[nH]1", "enthalpy_of_homolysis_kj_per_mol": 447}
{"bond": "C-N", "radicals_formed": "COc1c[nH]c([C]=O)n1 + [NH2]", "enthalpy_of_homolysis_kj_per_mol": 438}
{"bond": "C-H", "radicals_formed": "[CH2]Oc1c[nH]c(C(N)=O)n1 + [H]", "enthalpy_of_homolysis_kj_per_mol": 410}
{"bond": "N-H", "radicals_formed": "COC1=C[N]C(C(N)=O)=N1 + [H]", "enthalpy_of_homolysis_kj_per_mol": 382}
{"bond": "C-O", "radicals_formed": "[CH3] + NC(=O)c1nc([O])c[nH]1", "enthalpy_of_homolysis_kj_per_mol": 252}

**CS(=O)(=O)C=CCc1ccccc1**

{"bond": "C-H", "radicals_formed": "CS(=O)(=O)C=CCc1cc[c]cc1 + [H]", "enthalpy_of_homolysis_kj_per_mol": 473}
{"bond": "C-H", "radicals_formed": "CS(=O)(=O)C=CCc1c[c]ccc1 + [H]", "enthalpy_of_homolysis_kj_per_mol": 472}
{"bond": "C-H", "radicals_formed": "CS(=O)(=O)C=CCc1[c]cccc1 + [H]", "enthalpy_of_homolysis_kj_per_mol": 472}
{"bond": "C-H", "radicals_formed": "CS(=O)(=O)[C]=CCc1ccccc1 + [H]", "enthalpy_of_homolysis_kj_per_mol": 472}
{"bond": "C-H", "radicals_formed": "CS(=O)(=O)C=[C]Cc1ccccc1 + [H]", "enthalpy_of_homolysis_kj_per_mol": 449}
{"bond": "C-H", "radicals_formed": "[CH2]S(=O)(=O)C=CCc1ccccc1 + [H]", "enthalpy_of_homolysis_kj_per_mol": 436}
{"bond": "C-C", "radicals_formed": "[CH]=CS(C)(=O)=O + [CH2]c1ccccc1", "enthalpy_of_homolysis_kj_per_mol": 380}
{"bond": "C-C", "radicals_formed": "[CH2]C=CS(C)(=O)=O + [c]1ccccc1", "enthalpy_of_homolysis_kj_per_mol": 374}
{"bond": "C-S", "radicals_formed": "C[S](=O)=O + [CH]=CCc1ccccc1", "enthalpy_of_homolysis_kj_per_mol": 347}
{"bond": "C-H", "radicals_formed": "CS(=O)(=O)C=C[CH]c1ccccc1 + [H]", "enthalpy_of_homolysis_kj_per_mol": 329}
{"bond": "C-S", "radicals_formed": "[CH3] + O=[S](=O)C=CCc1ccccc1", "enthalpy_of_homolysis_kj_per_mol": 301}

**OC1CCC(S)C1**

{"bond": "O-H", "radicals_formed": "[O]C1CCC(S)C1 + [H]", "enthalpy_of_homolysis_kj_per_mol": 441}
{"bond": "C-H", "radicals_formed": "OC1[CH]C(S)CC1 + [H]", "enthalpy_of_homolysis_kj_per_mol": 408}
{"bond": "C-H", "radicals_formed": "OC1[CH]CC(S)C1 + [H]", "enthalpy_of_homolysis_kj_per_mol": 405}
{"bond": "C-H", "radicals_formed": "OC1C[CH]C(S)C1 + [H]", "enthalpy_of_homolysis_kj_per_mol": 400}
{"bond": "C-H", "radicals_formed": "O[C]1CCC(S)C1 + [H]", "enthalpy_of_homolysis_kj_per_mol": 396}
{"bond": "C-O", "radicals_formed": "[OH] + SC1C[CH]CC1", "enthalpy_of_homolysis_kj_per_mol": 391}
{"bond": "C-H", "radicals_formed": "OC1CC[C](S)C1 + [H]", "enthalpy_of_homolysis_kj_per_mol": 384}
{"bond": "S-H", "radicals_formed": "OC1CCC([S])C1 + [H]", "enthalpy_of_homolysis_kj_per_mol": 366}
{"bond": "C-S", "radicals_formed": "OC1C[CH]CC1 + [SH]", "enthalpy_of_homolysis_kj_per_mol": 303}

**O=C(OC(F)(F)F)c1ccccc1[N+](=O)[O-]**

{"bond": "C-F", "radicals_formed": "O=C(O[C](F)F)c1ccccc1[N+](=O)[O-] + [F]", "enthalpy_of_homolysis_kj_per_mol": 528}
{"bond": "C-H", "radicals_formed": "O=C(OC(F)(F)F)c1ccc[c]c1[N+](=O)[O-] + [H]", "enthalpy_of_homolysis_kj_per_mol": 482}
{"bond": "C-H", "radicals_formed": "O=C(OC(F)(F)F)c1[c]cccc1[N+](=O)[O-] + [H]", "enthalpy_of_homolysis_kj_per_mol": 478}
{"bond": "C-H", "radicals_formed": "O=C(OC(F)(F)F)c1c[c]ccc1[N+](=O)[O-] + [H]", "enthalpy_of_homolysis_kj_per_mol": 473}
{"bond": "C-H", "radicals_formed": "O=C(OC(F)(F)F)c1cc[c]cc1[N+](=O)[O-] + [H]", "enthalpy_of_homolysis_kj_per_mol": 473}
{"bond": "C-C", "radicals_formed": "O=[C]OC(F)(F)F + O=[N+]([O-])c1[c]cccc1", "enthalpy_of_homolysis_kj_per_mol": 424}
{"bond": "C-O", "radicals_formed": "[O]C(=O)c1ccccc1[N+](=O)[O-] + F[C](F)F", "enthalpy_of_homolysis_kj_per_mol": 411}

**CCOc1nnc(N=CC(C#N)C(CC)(CC=O)c2cnsn2)o1**

{"bond": "C-O", "radicals_formed": "CC[O] + CCC(CC=O)(c1cnsn1)C(C#N)C=Nc1nn[c]o1", "enthalpy_of_homolysis_kj_per_mol": 482}
{"bond": "C-H", "radicals_formed": "CCOc1nnc(N=CC(C#N)C(CC)(CC=O)c2[c]nsn2)o1 + [H]", "enthalpy_of_homolysis_kj_per_mol": 473}
{"bond": "C-H", "radicals_formed": "[CH2]COc1nnc(N=CC(C#N)C(CC)(CC=O)c2cnsn2)o1 + [H]", "enthalpy_of_homolysis_kj_per_mol": 431}
{"bond": "C-N", "radicals_formed": "CCOc1nn[c]o1 + CCC(CC=O)(c1cnsn1)C(C#N)C=[N]", "enthalpy_of_homolysis_kj_per_mol": 426}
{"bond": "C-H", "radicals_formed": "CCOc1nnc(N=[C]C(C#N)C(CC)(CC=O)c2cnsn2)o1 + [H]", "enthalpy_of_homolysis_kj_per_mol": 425}
{"bond": "C-C", "radicals_formed": "CCOc1nnc(N=CC(C#N)[C](CC)CC=O)o1 + [c]1cnsn1", "enthalpy_of_homolysis_kj_per_mol": 423}
{"bond": "C-H", "radicals_formed": "[CH2]CC(CC=O)(c1cnsn1)C(C#N)C=Nc1nnc(OCC)o1 + [H]", "enthalpy_of_homolysis_kj_per_mol": 420}
{"bond": "C-C", "radicals_formed": "CCOc1nnc(N=C[CH]C(CC)(CC=O)c2cnsn2)o1 + [C]#N", "enthalpy_of_homolysis_kj_per_mol": 415}
{"bond": "C-H", "radicals_formed": "C[CH]Oc1nnc(N=CC(C#N)C(CC)(CC=O)c2cnsn2)o1 + [H]", "enthalpy_of_homolysis_kj_per_mol": 414}
{"bond": "C-H", "radicals_formed": "C[CH]C(CC=O)(c1cnsn1)C(C#N)C=Nc1nnc(OCC)o1 + [H]", "enthalpy_of_homolysis_kj_per_mol": 412}
{"bond": "C-C", "radicals_formed": "[CH3] + [CH2]Oc1nnc(N=CC(C#N)C(CC)(CC=O)c2cnsn2)o1", "enthalpy_of_homolysis_kj_per_mol": 388}
{"bond": "C-H", "radicals_formed": "CCOc1nnc(N=CC(C#N)C([CH]C=O)(CC)c2cnsn2)o1 + [H]", "enthalpy_of_homolysis_kj_per_mol": 386}
{"bond": "C-C", "radicals_formed": "[CH2]C(CC=O)(c1cnsn1)C(C#N)C=Nc1nnc(OCC)o1 + [CH3]", "enthalpy_of_homolysis_kj_per_mol": 377}
{"bond": "C-H", "radicals_formed": "CCOc1nnc(N=CC(C#N)C(CC)(C[C]=O)c2cnsn2)o1 + [H]", "enthalpy_of_homolysis_kj_per_mol": 376}
{"bond": "C-C", "radicals_formed": "[CH]=Nc1nnc(OCC)o1 + CCC([CH]C#N)(CC=O)c1cnsn1", "enthalpy_of_homolysis_kj_per_mol": 350}
{"bond": "C-C", "radicals_formed": "[CH2]C(CC)(c1cnsn1)C(C#N)C=Nc1nnc(OCC)o1 + [CH]=O", "enthalpy_of_homolysis_kj_per_mol": 344}
{"bond": "C-H", "radicals_formed": "CCOc1nnc(N=C[C](C#N)C(CC)(CC=O)c2cnsn2)o1 + [H]", "enthalpy_of_homolysis_kj_per_mol": 329}
{"bond": "C-C", "radicals_formed": "CCOc1nnc(N=CC(C#N)[C](CC=O)c2cnsn2)o1 + [CH2]C", "enthalpy_of_homolysis_kj_per_mol": 318}
{"bond": "C-C", "radicals_formed": "CCOc1nnc(N=CC(C#N)[C](CC)c2cnsn2)o1 + [CH2]C=O", "enthalpy_of_homolysis_kj_per_mol": 286}
{"bond": "C-O", "radicals_formed": "[CH2]C + CCC(CC=O)(c1cnsn1)C(C#N)C=Nc1nnc([O])o1", "enthalpy_of_homolysis_kj_per_mol": 259}
{"bond": "C-C", "radicals_formed": "CCOc1nnc(N=C[CH]C#N)o1 + CC[C](CC=O)c1cnsn1", "enthalpy_of_homolysis_kj_per_mol": 224}

**NCC(=O)c1cccc(Cc2ccccc2)c1**

{"bond": "C-H", "radicals_formed": "NCC(=O)c1cccc(Cc2cc[c]cc2)c1 + [H]", "enthalpy_of_homolysis_kj_per_mol": 473}
{"bond": "C-H", "radicals_formed": "NCC(=O)c1cccc(Cc2c[c]ccc2)c1 + [H]", "enthalpy_of_homolysis_kj_per_mol": 471}
{"bond": "C-H", "radicals_formed": "NCC(=O)c1cc[c]c(Cc2ccccc2)c1 + [H]", "enthalpy_of_homolysis_kj_per_mol": 471}
{"bond": "C-H", "radicals_formed": "NCC(=O)c1cccc(Cc2[c]cccc2)c1 + [H]", "enthalpy_of_homolysis_kj_per_mol": 471}
{"bond": "C-H", "radicals_formed": "NCC(=O)c1c[c]cc(Cc2ccccc2)c1 + [H]", "enthalpy_of_homolysis_kj_per_mol": 471}
{"bond": "C-H", "radicals_formed": "NCC(=O)c1[c]ccc(Cc2ccccc2)c1 + [H]", "enthalpy_of_homolysis_kj_per_mol": 469}
{"bond": "C-H", "radicals_formed": "NCC(=O)c1[c]c(Cc2ccccc2)ccc1 + [H]", "enthalpy_of_homolysis_kj_per_mol": 468}
{"bond": "N-H", "radicals_formed": "[NH]CC(=O)c1cccc(Cc2ccccc2)c1 + [H]", "enthalpy_of_homolysis_kj_per_mol": 420}
{"bond": "C-C", "radicals_formed": "NC[C]=O + [c]1cccc(Cc2ccccc2)c1", "enthalpy_of_homolysis_kj_per_mol": 409}
{"bond": "C-C", "radicals_formed": "NCC(=O)c1c[c]ccc1 + [CH2]c1ccccc1", "enthalpy_of_homolysis_kj_per_mol": 381}
{"bond": "C-C", "radicals_formed": "[CH2]c1cccc(C(=O)CN)c1 + [c]1ccccc1", "enthalpy_of_homolysis_kj_per_mol": 381}
{"bond": "C-H", "radicals_formed": "NCC(=O)c1cccc([CH]c2ccccc2)c1 + [H]", "enthalpy_of_homolysis_kj_per_mol": 348}
{"bond": "C-N", "radicals_formed": "[NH2] + [CH2]C(=O)c1cccc(Cc2ccccc2)c1", "enthalpy_of_homolysis_kj_per_mol": 338}
{"bond": "C-C", "radicals_formed": "[CH2]N + O=[C]c1cccc(Cc2ccccc2)c1", "enthalpy_of_homolysis_kj_per_mol": 325}
{"bond": "C-H", "radicals_formed": "N[CH]C(=O)c1cccc(Cc2ccccc2)c1 + [H]", "enthalpy_of_homolysis_kj_per_mol": 319}

**CS(=O)(=O)OCCO**

{"bond": "O-H", "radicals_formed": "CS(=O)(=O)OCC[O] + [H]", "enthalpy_of_homolysis_kj_per_mol": 451}
{"bond": "C-H", "radicals_formed": "[CH2]S(=O)(=O)OCCO + [H]", "enthalpy_of_homolysis_kj_per_mol": 439}
{"bond": "C-H", "radicals_formed": "CS(=O)(=O)O[CH]CO + [H]", "enthalpy_of_homolysis_kj_per_mol": 422}
{"bond": "C-O", "radicals_formed": "[CH2]COS(C)(=O)=O + [OH]", "enthalpy_of_homolysis_kj_per_mol": 405}
{"bond": "C-H", "radicals_formed": "CS(=O)(=O)OC[CH]O + [H]", "enthalpy_of_homolysis_kj_per_mol": 386}
{"bond": "C-O", "radicals_formed": "CS([O])(=O)=O + [CH2]CO", "enthalpy_of_homolysis_kj_per_mol": 376}
{"bond": "C-C", "radicals_formed": "[CH2]OS(C)(=O)=O + [CH2]O", "enthalpy_of_homolysis_kj_per_mol": 373}
{"bond": "O-S", "radicals_formed": "C[S](=O)=O + [O]CCO", "enthalpy_of_homolysis_kj_per_mol": 343}
{"bond": "C-S", "radicals_formed": "[CH3] + O=[S](=O)OCCO", "enthalpy_of_homolysis_kj_per_mol": 331}

**COC(=O)c1cccc(C(=O)NCO)c1**

{"bond": "C-H", "radicals_formed": "COC(=O)c1[c]ccc(C(=O)NCO)c1 + [H]", "enthalpy_of_homolysis_kj_per_mol": 477}
{"bond": "C-H", "radicals_formed": "COC(=O)c1c[c]cc(C(=O)NCO)c1 + [H]", "enthalpy_of_homolysis_kj_per_mol": 474}
{"bond": "C-H", "radicals_formed": "COC(=O)c1[c]c(C(=O)NCO)ccc1 + [H]", "enthalpy_of_homolysis_kj_per_mol": 470}
{"bond": "C-H", "radicals_formed": "COC(=O)c1cc[c]c(C(=O)NCO)c1 + [H]", "enthalpy_of_homolysis_kj_per_mol": 468}
{"bond": "O-H", "radicals_formed": "COC(=O)c1cccc(C(=O)NC[O])c1 + [H]", "enthalpy_of_homolysis_kj_per_mol": 452}
{"bond": "C-C", "radicals_formed": "CO[C]=O + O=C(NCO)c1c[c]ccc1", "enthalpy_of_homolysis_kj_per_mol": 452}
{"bond": "N-H", "radicals_formed": "COC(=O)c1cccc(C(=O)[N]CO)c1 + [H]", "enthalpy_of_homolysis_kj_per_mol": 451}
{"bond": "C-C", "radicals_formed": "COC(=O)c1c[c]ccc1 + O=[C]NCO", "enthalpy_of_homolysis_kj_per_mol": 431}
{"bond": "C-O", "radicals_formed": "C[O] + O=[C]c1cccc(C(=O)NCO)c1", "enthalpy_of_homolysis_kj_per_mol": 424}
{"bond": "C-H", "radicals_formed": "[CH2]OC(=O)c1cccc(C(=O)NCO)c1 + [H]", "enthalpy_of_homolysis_kj_per_mol": 416}
{"bond": "C-N", "radicals_formed": "COC(=O)c1cccc([C]=O)c1 + [NH]CO", "enthalpy_of_homolysis_kj_per_mol": 411}
{"bond": "C-N", "radicals_formed": "COC(=O)c1cccc(C([NH])=O)c1 + [CH2]O", "enthalpy_of_homolysis_kj_per_mol": 407}
{"bond": "C-H", "radicals_formed": "COC(=O)c1cccc(C(=O)N[CH]O)c1 + [H]", "enthalpy_of_homolysis_kj_per_mol": 403}
{"bond": "C-O", "radicals_formed": "[CH2]NC(=O)c1cccc(C(=O)OC)c1 + [OH]", "enthalpy_of_homolysis_kj_per_mol": 387}
{"bond": "C-O", "radicals_formed": "[CH3] + [O]C(=O)c1cccc(C(=O)NCO)c1", "enthalpy_of_homolysis_kj_per_mol": 370}